**Isomers (calculated, isolated molecules, 298.15 K)**

C14H14FNOS (±0.3 kcal/mol)

isomer,ΔH relative to the lowest isomer listed (kcal/mol)
CO/C(Cc1ccc(F)cc1)=N/Cc1cccs1,0.0
CO/C(Cc1ccc(F)cc1)=N\Cc1cccs1,4.0

C5H8FNO4 (±0.5 kcal/mol)

isomer,ΔH relative to the lowest isomer listed (kcal/mol)
O=C(O)CN[C@@H](CF)C(=O)O,0.0
COC(=O)CNC(=O)OCF,0.8

C4H7NO3 (±0.4 kcal/mol)

isomer,ΔH relative to the lowest isomer listed (kcal/mol)
O=C(O)C/C=N/CO,0.0
NCO/C=C/C(=O)O,1.2
COC(=O)C/N=C\O,2.3
O=C(O)C/N=C/CO,3.3
NC(=O)CO/C=C\O,11.0
COO/C=C/C(N)=O,64.5
O=[N+]([O-])/C=C/CCO,76.1
COC/C=C/[N+](=O)[O-],86.2

C11H14F3N5O4S (±1 kcal/mol)

isomer,ΔH relative to the lowest isomer listed (kcal/mol)
N[C@@H]1CO[C@@H](O)[C@H](C(F)(F)F)[C@@H]1C(=O)N/C(=N/O)n1cncc1S,0.0
NC(=O)CN(c1cnc[nH]1)[C@@H]1SC[C@H]([N+](=O)[O-])C[C@H]1OC(F)(F)F,12.8